**Electron affinities of radicals, calculated (isolated molecules, 298.15 K, ±2 kJ/mol)**

radical,anion,electron affinity (kJ/mol)
CC(C[NH])C1CC1,CC(C[NH-])C1CC1,73
c1cc(C[N]C2CCCCCC2)cc(CNc2ccc[nH]2)c1,c1cc(C[N-]C2CCCCCC2)cc(CNc2ccc[nH]2)c1,121
c1cc(C[N]c2ccc[nH]2)cc(CNC2CCCCCC2)c1,c1cc(C[N-]c2ccc[nH]2)cc(CNC2CCCCCC2)c1,126
C1=C[N]C(NCc2cccc(CNC3CCCCCC3)c2)=C1,c1cc(CNc2ccc[n-]2)cc(CNC2CCCCCC2)c1,171
CS(=O)(=O)[CH]NC(=O)CCN,CS(=O)(=O)[CH-]NC(=O)CCN,190
O=C[C](O)C(O)c1cccs1,O=C[C-](O)C(O)c1cccs1,193
CS(=O)(=O)CNC(=O)[CH]CN,CS(=O)(=O)CNC(=O)[CH-]CN,219
[CH2]S(=O)(=O)CNC(=O)CCN,[CH2-]S(=O)(=O)CNC(=O)CCN,230
CSCC=CC(=O)[CH]Br,CSCC=CC(=O)[CH-]Br,237
[CH2]C(=O)Oc1cccc2cc(C(F)(F)F)[nH]c12,[CH2-]C(=O)Oc1cccc2cc(C(F)(F)F)[nH]c12,262
[C]#CC=C(C)CC,[C-]#CC=C(C)CC,279
[CH2]S(=O)(=O)c1cc(C(=O)OC)no1,[CH2-]S(=O)(=O)c1cc(C(=O)OC)no1,288
[O]C(c1cccs1)C(O)C=O,O=CC(O)C([O-])c1cccs1,310
[O]C(C=O)C(O)c1cccs1,O=CC([O-])C(O)c1cccs1,317
CC(=O)Oc1cccc2c1[N]C(C(F)(F)F)=C2,CC(=O)Oc1cccc2cc(C(F)(F)F)[n-]c12,320
CS(=O)(=O)C[N]C(=O)CCN,CS(=O)(=O)C[N-]C(=O)CCN,353